# Computed isomers (isolated molecules, 298.15 K)

## C4H8FN3O2 (±0.5 kcal/mol)

isomer	relative enthalpy (kcal/mol)
NC(=O)CNC(=O)NCF	0.0
NC(=O)CNC(=O)[C@H](N)F	3.9
O=[N+]([O-])N1CCN(F)CC1	149.2

## C16H12ClN (±0.8 kcal/mol)

isomer	relative enthalpy (kcal/mol)
Clc1ccc2ccc(Cc3ccccc3)cc2n1	0.0
Clc1ccc2ccc(Cc3ccccc3)nc2c1	0.2
C/C(=C/c1ccc(Cl)cc1)c1ccc(C#N)cc1	19.5
N#Cc1ccc(-c2cccc(/C=C/CCl)c2)cc1	19.6
N#CC/C=C/c1cccc(-c2ccc(Cl)cc2)c1	20.4

## C13H16N2 (±0.7 kcal/mol)

isomer	relative enthalpy (kcal/mol)
CNc1cc(C)c2ccc(C)c(N)c2c1	0.0
CNc1ccc2cc(C(C)C)ccc2n1	0.1
Cc1cnc2c(C)cc(N(C)C)cc2c1	11.9
C[C@H]1Cc2ccncc2CC[C@H](C#N)C1	13.8
CCc1cc2cc(N(C)C)ccc2cn1	13.8
Cc1cccc2ncnc(C(C)(C)C)c12	15.5
CNC[C@H](C)c1cccc2cnccc12	16.4
c1ccc2c(c1)CCC[C@H]2/N=N/C1CC1	53.9

## C18H21N (±0.3 kcal/mol)

isomer	relative enthalpy (kcal/mol)
Cc1cccc(C(C)(C)C)c1/C=C/c1ccccn1	0.0
Cc1cccc(C(C)(C)C)c1/C=C\c1ccccn1	0.4

## C13H22O6S2 (±0.3 kcal/mol)

isomer	relative enthalpy (kcal/mol)
CC(=O)[C@H]1[C@@H](OC[C@H]2CCOCO2)SCC[C@@H]1S(C)(=O)=O	0.0
CC(=O)[C@H]1[C@@H](OC[C@@H]2CCOCO2)SCC[C@H]1S(C)(=O)=O	1.7
CC(=O)[C@H]1[C@@H](OC[C@H]2CCOCO2)SCC[C@H]1S(C)(=O)=O	2.4
CC(=O)[C@H]1[C@H](OC[C@H]2CCOCO2)SCC[C@H]1S(C)(=O)=O	3.1

## C6H15N2OP (±0.2 kcal/mol)

isomer	relative enthalpy (kcal/mol)
CO/C(CN)=N/CP(C)C	0.0
CO/C(CN)=N\CP(C)C	2.7

## C12H15N5O (±0.3 kcal/mol)

isomer	relative enthalpy (kcal/mol)
Cc1nc(CCCc2nnc[nH]2)ccc1/C=N/O	0.0
Cc1nc(CCCc2nnc[nH]2)ccc1/C=N\O	2.2

## C6H10O3S (±0.2 kcal/mol)

isomer	relative enthalpy (kcal/mol)
CO[C@H](C=O)/C=C/[S@](C)=O	0.0
CO[C@H](C=O)/C=C/[S@@](C)=O	0.0
CO[C@H](C=O)/C=C\[S@@](C)=O	0.8
CO[C@H](C=O)/C=C\[S@](C)=O	1.2